## Conformers (calculated, gas phase, atoms numbered as in the SMILES, hydrogens last, from a machine-learned potential, ±0.4 kJ/mol)

### C1CC1[C@@H]1N[C@@H]1[C@H]1CO1

| conformer | shape | relative energy (kJ/mol) |
| --- | --- | --- |
| 1 | C2-C3-C4-N5 6°; N5-C6-C7-C8 119° | 0.0 |
| 2 | C2-C3-C4-N5 10°; N5-C6-C7-C8 15° | 1.5 |
| 3 | C2-C3-C4-N5 -180°; N5-C6-C7-C8 3° | 3.5 |
| 4 | C2-C3-C4-N5 121°; N5-C6-C7-C8 122° | 7.8 |

### C1CC1[C@@H]1N[C@H]1[C@@H]1CO1

| conformer | shape | relative energy (kJ/mol) |
| --- | --- | --- |
| 1 | C2-C3-C4-N5 -51°; N5-C6-C7-C8 116° | 0.0 |
| 2 | C2-C3-C4-N5 -52°; N5-C6-C7-C8 -113° | 4.7 |
| 3 | C2-C3-C4-N5 -177°; N5-C6-C7-C8 118° | 5.4 |
| 4 | C2-C3-C4-N5 60°; N5-C6-C7-C8 -121° | 6.7 |
| 5 | C2-C3-C4-N5 -168°; N5-C6-C7-C8 -120° | 8.3 |

### CN(C)CNC(=O)OCN

| conformer | shape | relative energy (kJ/mol) |
| --- | --- | --- |
| 1 | C1-N2-C4-N5 -63°; N2-C4-N5-C6 -96°; C4-N5-C6-O7 -4°; N5-C6-O8-C9 179°; C6-O8-C9-N10 176° | 0.0 |
| 2 | C1-N2-C4-N5 169°; N2-C4-N5-C6 103°; C4-N5-C6-O7 10°; N5-C6-O8-C9 -178°; C6-O8-C9-N10 -179° | 1.9 |
| 3 | C1-N2-C4-N5 169°; N2-C4-N5-C6 -73°; C4-N5-C6-O7 165°; N5-C6-O8-C9 179°; C6-O8-C9-N10 -71° | 2.7 |
| 4 | C1-N2-C4-N5 -69°; N2-C4-N5-C6 100°; C4-N5-C6-O7 -169°; N5-C6-O8-C9 179°; C6-O8-C9-N10 178° | 8.5 |

### CC(=O)C[C@@H](O)c1ccc(F)cc1

| conformer | shape | relative energy (kJ/mol) |
| --- | --- | --- |
| 1 | C1-C2-C4-C5 171°; C2-C4-C5-O6 62°; C4-C5-O6-H20 -62°; C4-C5-C7-C8 78°; hydrogen bond O6-H···O3 2.05 Å | 0.0 |
| 2 | C1-C2-C4-C5 -118°; C2-C4-C5-O6 -65°; C4-C5-O6-H20 35°; C4-C5-C7-C8 73°; hydrogen bond O6-H···O3 1.96 Å | 4.0 |
| 3 | C1-C2-C4-C5 -123°; C2-C4-C5-O6 -66°; C4-C5-O6-H20 39°; C4-C5-C7-C8 69°; hydrogen bond O6-H···O3 1.96 Å | 4.2 |
| 4 | C1-C2-C4-C5 161°; C2-C4-C5-O6 169°; C4-C5-O6-H20 178°; C4-C5-C7-C8 100° | 7.4 |

### C[Si](C)(C)c1ccc(C(=O)Nc2cccc(/C=N/O)c2)cn1

| conformer | shape | relative energy (kJ/mol) |
| --- | --- | --- |
| 1 | C1-Si2-C5-C6 118°; C7-C8-C9-O10 21°; C8-C9-N11-C12 -179°; C9-N11-C12-C13 5°; C15-C16-C17-N18 -180° | 0.0 |
| 2 | C1-Si2-C5-C6 -119°; C7-C8-C9-O10 -21°; C8-C9-N11-C12 -180°; C9-N11-C12-C13 178°; C15-C16-C17-N18 0° | 1.1 |
| 3 | C1-Si2-C5-C6 123°; C7-C8-C9-O10 22°; C8-C9-N11-C12 -179°; C9-N11-C12-C13 5°; C15-C16-C17-N18 1° | 2.3 |
| 4 | C1-Si2-C5-C6 -4°; C7-C8-C9-O10 -156°; C8-C9-N11-C12 -178°; C9-N11-C12-C13 2°; C15-C16-C17-N18 179° | 3.0 |
| 5 | C1-Si2-C5-C6 4°; C7-C8-C9-O10 25°; C8-C9-N11-C12 -180°; C9-N11-C12-C13 -168°; C15-C16-C17-N18 -179° | 3.7 |

### OC[C@@H]1CN=NN1

| conformer | shape | relative energy (kJ/mol) |
| --- | --- | --- |
| 1 | H8-O1-C2-C3 50°; O1-C2-C3-C4 56° | 0.0 |
| 2 | H8-O1-C2-C3 -174°; O1-C2-C3-C4 170° | 0.3 |
| 3 | H8-O1-C2-C3 72°; O1-C2-C3-C4 167° | 2.3 |
| 4 | H8-O1-C2-C3 -173°; O1-C2-C3-C4 178° | 5.4 |
| 5 | H8-O1-C2-C3 176°; O1-C2-C3-C4 -70° | 5.8 |